# Geometry (computed, gas phase, Å, at the energy minimum)

## C=C[C@@H](O/C=C\OC(C)=O)c1ccc(OC)cc1, C14H16O4

Rotational constants (GHz): 0.709, 0.174, 0.153

34
C=C[C@@H](O/C=C\OC(C)=O)c1ccc(OC)cc1
C -0.351 1.294 0.180
C -1.514 0.647 -0.252
C -2.207 1.105 -1.354
H -1.372 0.132 4.317
O -2.505 2.601 -3.118
H 0.791 -5.372 1.761
C -0.607 2.893 -1.627
C 2.284 -4.338 0.656
C -0.777 -0.063 3.437
H 2.717 -2.355 -0.788
O 1.767 -3.113 0.926
H -0.490 -1.082 3.226
C -2.067 3.729 -3.851
H 1.783 -0.099 -0.487
H -1.864 -0.226 0.284
H -2.777 3.853 -4.661
C 0.088 2.408 -0.516
H -2.063 4.626 -3.230
C 2.071 -2.103 0.034
H 0.990 2.917 -0.198
O 0.724 -0.607 1.248
H -3.103 0.611 -1.702
C -1.756 2.234 -2.048
C 0.399 0.775 1.384
O 2.966 -4.580 -0.302
H -0.700 1.955 2.855
H -0.237 3.763 -2.146
C 1.877 -5.313 1.717
C -0.407 0.935 2.638
H 1.329 1.349 1.485
C 1.557 -0.889 0.215
H 2.228 -4.966 2.686
H -1.069 3.567 -4.263
H 2.297 -6.286 1.491

## C=C[C@@H](O/C=C\OC(F)(F)F)C(C)=O, C8H9F3O3

Rotational constants (GHz): 1.233, 0.337, 0.316

23
C=C[C@@H](O/C=C\OC(F)(F)F)C(C)=O
H 1.086 -1.325 0.653
H 2.797 -0.976 1.003
H -0.174 1.965 1.639
C 0.348 1.506 0.794
C 0.746 2.695 -1.370
O -0.554 0.738 0.014
F -2.651 -3.492 -0.942
H -1.602 0.250 1.757
C 1.478 0.645 1.374
H 1.233 3.477 -1.932
H 1.996 -0.321 -0.458
H -2.668 -1.727 0.775
O 2.020 1.000 2.394
C -1.587 -2.786 -1.334
H 1.643 3.229 0.461
H 0.073 2.032 -1.893
C -1.381 -0.049 0.740
F -0.529 -3.297 -0.701
F -1.425 -2.954 -2.630
C 1.875 -0.575 0.594
C 0.966 2.567 -0.064
O -1.731 -1.469 -1.100
C -1.958 -1.131 0.227

## C=C[C@@H](O/C=C/OC(F)(F)F)C(F)(F)F, C7H6F6O2

Rotational constants (GHz): 1.412, 0.241, 0.225

21
C=C[C@@H](O/C=C/OC(F)(F)F)C(F)(F)F
F 3.095 0.229 2.014
H 0.241 -2.281 0.464
F 2.343 -1.782 2.187
C 1.312 -0.370 0.590
F -3.902 2.550 -1.121
F -3.572 0.517 -0.493
C 0.767 -1.642 -1.475
F 3.495 -1.203 0.457
H -0.436 0.877 -0.957
H 1.240 -0.885 -2.088
C 2.576 -0.788 1.332
H 1.605 0.431 -0.095
H -1.188 1.227 2.029
O 0.453 0.128 1.599
C -0.603 0.871 1.195
C -0.931 1.194 -0.054
C 0.711 -1.525 -0.152
H 0.348 -2.499 -1.980
C -2.994 1.603 -1.004
F -2.560 1.275 -2.225
O -2.002 2.073 -0.223

## C=C[C@@H](O/C=C\OC(F)(F)F)C(F)(F)F, C7H6F6O2

Rotational constants (GHz): 1.173, 0.314, 0.293

21
C=C[C@@H](O/C=C\OC(F)(F)F)C(F)(F)F
H 1.827 1.365 2.016
H 1.550 1.525 0.197
H -1.569 -2.550 0.290
F 2.769 -0.054 -1.879
C -1.049 0.707 0.189
C -2.172 1.730 0.292
C 1.162 1.264 1.172
C 0.124 -1.884 -0.675
C -0.088 0.837 1.327
F -1.666 2.964 0.221
F 2.744 -1.311 -0.129
O -1.724 -0.545 0.211
H -0.556 0.880 -0.767
H 0.496 -2.887 -0.806
F 2.475 -2.181 -2.069
O 0.875 -0.867 -1.255
F -2.840 1.627 1.441
F -3.047 1.593 -0.702
C 2.199 -1.108 -1.326
H -0.477 0.573 2.302
C -1.033 -1.678 -0.049